## Computed enthalpies of homolysis (isolated molecules, 298.15 K, some bonds left out, machine-learned potential, ±0.6 kcal/mol)

### CC(=O)c1nncs1

bond,radicals formed,enthalpy of homolysis (kcal/mol)
C-C,[CH3] + O=[C]c1nncs1,89.8
C-H,[CH2]C(=O)c1nncs1 + [H],95.8
C-C,C[C]=O + [c]1nncs1,99.7
C-H,CC(=O)c1nn[c]s1 + [H],114.3

### O=C(O)CNS(=O)(=O)c1cccc(O)c1

bond,radicals formed,enthalpy of homolysis (kcal/mol)
N-S,[NH]CC(=O)O + O=[S](=O)c1cccc(O)c1,74.4
C-S,O=C(O)CN[S](=O)=O + Oc1c[c]ccc1,86.0
C-H,O=C(O)[CH]NS(=O)(=O)c1cccc(O)c1 + [H],86.1
C-N,[CH2]C(=O)O + [NH]S(=O)(=O)c1cccc(O)c1,87.8
C-C,O=[C]O + [CH2]NS(=O)(=O)c1cccc(O)c1,88.0
O-H,[O]c1cccc(S(=O)(=O)NCC(=O)O)c1 + [H],89.6
N-H,O=C(O)C[N]S(=O)(=O)c1cccc(O)c1 + [H],106.3
C-O,O=[C]CNS(=O)(=O)c1cccc(O)c1 + [OH],110.6
O-H,[O]C(=O)CNS(=O)(=O)c1cccc(O)c1 + [H],111.6
C-O,O=C(O)CNS(=O)(=O)c1c[c]ccc1 + [OH],112.2
C-H,O=C(O)CNS(=O)(=O)c1c[c]cc(O)c1 + [H],113.2
C-H,O=C(O)CNS(=O)(=O)c1cc[c]c(O)c1 + [H],114.2
C-H,O=C(O)CNS(=O)(=O)c1[c]c(O)ccc1 + [H],115.2
C-H,O=C(O)CNS(=O)(=O)c1[c]ccc(O)c1 + [H],115.4

### CC(=O)C(N)C(=O)NCC(F)(F)F

bond,radicals formed,enthalpy of homolysis (kcal/mol)
C-H,CC(=O)[C](N)C(=O)NCC(F)(F)F + [H],72.8
C-C,C[C]=O + N[CH]C(=O)NCC(F)(F)F,72.8
C-N,CC(=O)[CH]C(=O)NCC(F)(F)F + [NH2],80.2
C-C,[CH3] + NC([C]=O)C(=O)NCC(F)(F)F,89.2
C-C,[CH2]NC(=O)C(N)C(C)=O + F[C](F)F,92.2
C-H,CC(=O)C(N)C(=O)N[CH]C(F)(F)F + [H],94.5
C-H,[CH2]C(=O)C(N)C(=O)NCC(F)(F)F + [H],95.8
C-N,CC(=O)C(N)C([NH])=O + [CH2]C(F)(F)F,100.3
N-H,CC(=O)C([NH])C(=O)NCC(F)(F)F + [H],102.5
C-N,CC(=O)C(N)[C]=O + [NH]CC(F)(F)F,103.0
N-H,CC(=O)C(N)C(=O)[N]CC(F)(F)F + [H],113.4
C-F,CC(=O)C(N)C(=O)NC[C](F)F + [F],127.9

### CC(C)c1ccc2ccc([N+](=O)[O-])nc2c1

bond,radicals formed,enthalpy of homolysis (kcal/mol)
C-N,CC(C)c1ccc2cc[c]nc2c1 + O=[N+][O-],65.8
C-C,[CH3] + C[CH]c1ccc2ccc([N+](=O)[O-])nc2c1,75.6
C-H,C[C](C)c1ccc2ccc([N+](=O)[O-])nc2c1 + [H],85.9
C-H,[CH2]C(C)c1ccc2ccc([N+](=O)[O-])nc2c1 + [H],101.7
C-C,C[CH]C + O=[N+]([O-])c1ccc2cc[c]cc2n1,102.1
C-H,CC(C)c1[c]cc2ccc([N+](=O)[O-])nc2c1 + [H],112.4
C-H,CC(C)c1c[c]c2ccc([N+](=O)[O-])nc2c1 + [H],113.1
C-H,CC(C)c1ccc2[c]cc([N+](=O)[O-])nc2c1 + [H],113.3
C-H,CC(C)c1ccc2c[c]c([N+](=O)[O-])nc2c1 + [H],115.4
C-H,CC(C)c1[c]c2nc([N+](=O)[O-])ccc2cc1 + [H],115.4

### CC(=O)CC1CC1Oc1ccccc1

bond,radicals formed,enthalpy of homolysis (kcal/mol)
C-O,CC(=O)CC1[CH]C1 + [O]c1ccccc1,78.3
C-C,C[C]=O + [CH2]C1CC1Oc1ccccc1,82.2
C-C,[CH3] + O=[C]CC1CC1Oc1ccccc1,86.3
C-H,CC(=O)[CH]C1CC1Oc1ccccc1 + [H],90.7
C-C,[CH2]C(C)=O + [CH]1CC1Oc1ccccc1,95.3
C-H,[CH2]C(=O)CC1CC1Oc1ccccc1 + [H],97.2
C-H,CC(=O)CC1C[C]1Oc1ccccc1 + [H],103.9
C-H,CC(=O)C[C]1CC1Oc1ccccc1 + [H],107.9
C-H,CC(=O)CC1[CH]C1Oc1ccccc1 + [H],108.7
C-H,CC(=O)CC1CC1Oc1c[c]ccc1 + [H],112.6
C-H,CC(=O)CC1CC1Oc1cc[c]cc1 + [H],113.6
C-H,CC(=O)CC1CC1Oc1[c]cccc1 + [H],114.6

### CCCCC(C)C=O

bond,radicals formed,enthalpy of homolysis (kcal/mol)
C-C,[CH2]CCC + C[CH]C=O,78.2
C-C,CCCC[CH]C=O + [CH3],79.4
C-C,C[CH]CCCC + [CH]=O,82.0
C-H,CCCC[C](C)C=O + [H],86.0
C-C,[CH2]C + [CH2]CC(C)C=O,88.7
C-C,[CH2]CC + [CH2]C(C)C=O,89.0
C-H,CCCCC(C)[C]=O + [H],89.1
C-C,[CH3] + [CH2]CCC(C)C=O,89.6
C-H,CCC[CH]C(C)C=O + [H],98.4
C-H,C[CH]CCC(C)C=O + [H],98.6
C-H,CC[CH]CC(C)C=O + [H],99.3
C-H,[CH2]CCCC(C)C=O + [H],101.5
C-H,[CH2]C(C=O)CCCC + [H],101.5

### C=Cc1cc(C#N)c(C(C)=O)o1

bond,radicals formed,enthalpy of homolysis (kcal/mol)
C-C,C=Cc1cc(C#N)c([C]=O)o1 + [CH3],87.8
C-H,[CH2]C(=O)c1oc(C=C)cc1C#N + [H],96.3
C-H,C=[C]c1cc(C#N)c(C(C)=O)o1 + [H],104.4
C-C,C=Cc1cc(C#N)[c]o1 + C[C]=O,106.1
C-H,[CH]=Cc1cc(C#N)c(C(C)=O)o1 + [H],113.2
C-H,C=Cc1[c]c(C#N)c(C(C)=O)o1 + [H],121.6
C-C,[CH]=C + CC(=O)c1o[c]cc1C#N,127.6
C-C,C=Cc1c[c]c(C(C)=O)o1 + [C]#N,138.9

### C#Cc1nccnn1

bond,radicals formed,enthalpy of homolysis (kcal/mol)
C-H,C#Cc1n[c]cnn1 + [H],105.3
C-H,C#Cc1nc[c]nn1 + [H],109.8
C-C,[C]#C + [c]1nccnn1,133.8
C-H,[C]#Cc1nccnn1 + [H],134.2